## Computed electron affinities of radicals (isolated molecules, 298.15 K, ±0.5 kcal/mol)

radical: anion, electron affinity (kcal/mol)
N#C[CH]C(=O)SCCc1ccccc1: N#C[CH-]C(=O)SCCc1ccccc1, 73.4
O=C([CH]Cl)OCO: O=C([CH-]Cl)OCO, 52.5
[C]#Cc1c[nH]c(NC(C)=O)n1: [C-]#Cc1c[nH]c(NC(C)=O)n1, 65.2
C#CC1=C[N]C(NC(C)=O)=N1: C#Cc1c[n-]c(NC(C)=O)n1, 66.8
C#Cc1c[nH]c(NC([CH2])=O)n1: C#Cc1c[nH]c(NC([CH2-])=O)n1, 55.5
[CH2]C(=O)Oc1ccc2cccc([N+](=O)[O-])c2c1: [CH2-]C(=O)Oc1ccc2cccc([N+](=O)[O-])c2c1, 58.3
[O]c1ccnc(Br)n1: [O-]c1ccnc(Br)n1, 90.2